Tautomers, calculated (isolated molecules, 298.15 K, machine-learned potential, ±3 kJ/mol):

tautomer A: tautomer B | ΔH (A to B) (kJ/mol) | ΔG (A to B) (kJ/mol)
CCCC=Cc1cccc(NC(C)=O)c1: C=C(O)Nc1cccc(C=CCCC)c1 | 102.2 | 105.0
CCCC=Cc1cccc(NC(C)=O)c1: CCCC=Cc1cccc(N=C(C)O)c1 | 44.0 | 46.4
CC(=O)OCCc1cccc(N(C)C)c1: C=C(O)OCCc1cccc(N(C)C)c1 | 108.3 | 110.2
O=C(C=CCCc1ccccc1)CF: O=C(CF)CC=CCc1ccccc1 | 9.0 | 10.5
O=C(C=CCCc1ccccc1)CF: OC(=CF)CC=CCc1ccccc1 | 44.2 | 46.1
O=C(C=CCCc1ccccc1)CF: OC(=CC=CCc1ccccc1)CF | 26.2 | 27.1
O=C(C=CCCc1ccccc1)CF: OC(C=CCCc1ccccc1)=CF | 31.3 | 34.1
N#CC1CC(C2CC2)OC1=O: N#CC1=C(O)OC(C2CC2)C1 | 61.1 | 60.6